**Electron affinities of radicals, computed (isolated molecules, 298.15 K, ±2 kJ/mol)**

radical	anion	electron affinity (kJ/mol)
C=Cc1ccc2cc(C([O])=O)oc2c1	C=Cc1ccc2cc(C(=O)[O-])oc2c1	378.8
O=C[C]1CCC(CO)CC1	O=C[C-]1CCC(CO)CC1	171.1
[O]CC1CCC(C=O)CC1	O=CC1CCC(C[O-])CC1	203.2
CSc1ccccc1N(C)C1=C[N]C(NO)=N1	CSc1ccccc1N(C)c1c[n-]c(NO)n1	204.0
CSc1ccccc1N(C)c1c[nH]c([N]O)n1	CSc1ccccc1N(C)c1c[nH]c([N-]O)n1	149.6
CSc1ccccc1N(C)c1c[nH]c(N[O])n1	CSc1ccccc1N(C)c1c[nH]c(N[O-])n1	137.2
CC(C)C(C)[NH]	CC(C)C(C)[NH-]	83.9
[CH2]C(=O)c1cnc(F)cn1	[CH2-]C(=O)c1cnc(F)cn1	229.6
[O]CC1CN(O)CCO1	[O-]CC1CN(O)CCO1	191.6
[O]N1CCOC(CO)C1	[O-]N1CCOC(CO)C1	88.7
N#Cc1ccc(C2=C[N]C(=O)N=C2N)cc1	N#Cc1ccc(-c2c[n-]c(=O)nc2N)cc1	345.1
N#Cc1ccc(-c2c[nH]c(=O)nc2[NH])cc1	N#Cc1ccc(-c2c[nH]c(=O)nc2[NH-])cc1	352.5
[CH2]S(=O)(=O)CC=NCO	[CH2-]S(=O)(=O)CC=NCO	258.9
CS(=O)(=O)[CH]C=NCO	CS(=O)(=O)[CH-]C=NCO	280.0
CS(=O)(=O)CC=NC[O]	CS(=O)(=O)CC=NC[O-]	281.8
[CH2]C(=O)OCCc1cccc(C(F)(F)F)c1	[CH2-]C(=O)OCCc1cccc(C(F)(F)F)c1	207.2
C=C[CH]C(=O)Nc1cccc(C(=O)OC)c1	C=C[CH-]C(=O)Nc1cccc(C(=O)OC)c1	194.0
C=CCC(=O)[N]c1cccc(C(=O)OC)c1	C=CCC(=O)[N-]c1cccc(C(=O)OC)c1	290.1
COC(CC(F)F)=NC[CH]C#N	COC(CC(F)F)=NC[CH-]C#N	180.1